Vibrations (computed, gas phase, harmonic):

C=CO[C@@H](C#N)/C=C\CC#N, C8H8N2O:

Harmonic vibrations (cm^-1): 49, 60, 99, 116, 140, 153, 177, 266, 276, 339, 349, 395, 475, 546, 590, 627, 663, 708, 755, 859, 890, 914, 945, 967, 982, 984, 996, 1069, 1116, 1226, 1246, 1254, 1326, 1354, 1356, 1365, 1416, 1453, 1470, 1684, 1707, 2286, 2297, 3032, 3054, 3117, 3180, 3188, 3206, 3225, 3273
Zero-point energy: 378.1 kJ/mol
Entropy at 298.15 K (vibrations below 60 cm^-1 counted as 60): 440.9 J/(mol K)
Rotational constants (GHz): 1.706, 0.786, 0.722

CN(C[C@@H]1CO1)C(=O)COC(F)(F)F, C7H10F3NO3:

Harmonic vibrations (cm^-1): 28, 43, 46, 74, 93, 106, 143, 166, 220, 256, 289, 307, 345, 412, 421, 443, 497, 560, 596, 612, 632, 670, 722, 756, 799, 861, 865, 933, 988, 1000, 1034, 1090, 1100, 1102, 1154, 1162, 1166, 1190, 1204, 1234, 1254, 1297, 1309, 1318, 1347, 1396, 1406, 1444, 1457, 1468, 1488, 1506, 1517, 1535, 1544, 1724, 3043, 3051, 3095, 3116, 3126, 3131, 3133, 3160, 3173, 3225
Zero-point energy: 476.0 kJ/mol
Entropy at 298.15 K (vibrations below 60 cm^-1 counted as 60): 496.5 J/(mol K)
Rotational constants (GHz): 1.688, 0.352, 0.335

OCCN(O)c1cc(O)no1, C5H8N2O4:

Harmonic vibrations (cm^-1): 51, 70, 133, 180, 220, 234, 276, 341, 368, 391, 409, 439, 525, 554, 584, 608, 680, 719, 732, 763, 877, 916, 940, 957, 1008, 1046, 1097, 1115, 1138, 1210, 1231, 1259, 1276, 1321, 1369, 1397, 1453, 1469, 1495, 1528, 1553, 1589, 1676, 3032, 3080, 3090, 3143, 3314, 3644, 3801, 3860
Zero-point energy: 383.8 kJ/mol
Entropy at 298.15 K (vibrations below 60 cm^-1 counted as 60): 417.9 J/(mol K)
Rotational constants (GHz): 2.244, 0.683, 0.648

N#C[C@@H]1C[C@@H]2[C@@H](CCN[C@H]2NC(=O)c2cccnc2)C[C@H]1[N+](=O)[O-], C16H19N5O3:

Harmonic vibrations (cm^-1): 12, 22, 33, 45, 64, 79, 88, 117, 127, 144, 167, 198, 221, 235, 253, 282, 306, 314, 336, 353, 375, 404, 410, 426, 443, 451, 464, 493, 514, 565, 576, 616, 626, 642, 670, 698, 712, 717, 747, 757, 774, 826, 844, 866, 868, 870, 905, 925, 928, 937, 954, 990, 994, 1018, 1023, 1027, 1042, 1043, 1058, 1073, 1092, 1095, 1122, 1126, 1139, 1150, 1169, 1194, 1207, 1218, 1227, 1247, 1261, 1273, 1291, 1298, 1302, 1309, 1347, 1353, 1356, 1366, 1369, 1374, 1380, 1386, 1402, 1409, 1418, 1423, 1427, 1452, 1483, 1484, 1498, 1502, 1509, 1520, 1543, 1607, 1617, 1640, 1723, 2292, 2933, 3018, 3048, 3053, 3054, 3064, 3074, 3091, 3096, 3099, 3106, 3114, 3126, 3151, 3180, 3205, 3218, 3556, 3659
Zero-point energy: 921.8 kJ/mol
Entropy at 298.15 K (vibrations below 60 cm^-1 counted as 60): 622.5 J/(mol K)
Rotational constants (GHz): 0.504, 0.124, 0.113

N#C[C@@H]1C[C@@H]2[C@H](CCN[C@H]2NC(=O)c2cccnc2)C[C@H]1[N+](=O)[O-], C16H19N5O3:

Harmonic vibrations (cm^-1): 12, 19, 26, 30, 40, 73, 77, 96, 118, 129, 164, 182, 206, 233, 274, 288, 309, 334, 349, 364, 380, 403, 415, 435, 450, 456, 472, 490, 517, 540, 556, 571, 612, 626, 634, 701, 711, 718, 745, 751, 798, 809, 843, 847, 859, 876, 896, 930, 945, 946, 962, 989, 997, 1005, 1015, 1038, 1042, 1058, 1064, 1088, 1116, 1119, 1127, 1131, 1155, 1167, 1171, 1193, 1210, 1217, 1225, 1240, 1264, 1272, 1284, 1296, 1300, 1322, 1337, 1350, 1358, 1364, 1367, 1374, 1381, 1391, 1397, 1401, 1405, 1413, 1430, 1451, 1481, 1488, 1493, 1502, 1505, 1517, 1546, 1609, 1617, 1640, 1719, 2291, 3008, 3020, 3034, 3037, 3045, 3051, 3065, 3084, 3086, 3107, 3109, 3119, 3122, 3157, 3179, 3203, 3216, 3563, 3640
Zero-point energy: 921.1 kJ/mol
Entropy at 298.15 K (vibrations below 60 cm^-1 counted as 60): 628.5 J/(mol K)
Rotational constants (GHz): 0.412, 0.130, 0.119

OCCCOCc1ccncc1, C9H13NO2:

Harmonic vibrations (cm^-1): 26, 39, 75, 98, 116, 169, 222, 274, 304, 352, 383, 432, 487, 513, 529, 599, 677, 740, 810, 826, 851, 892, 920, 928, 981, 992, 1007, 1008, 1044, 1081, 1090, 1108, 1119, 1147, 1169, 1231, 1234, 1245, 1258, 1271, 1275, 1303, 1354, 1382, 1393, 1402, 1441, 1453, 1459, 1471, 1507, 1519, 1531, 1534, 1613, 1652, 2980, 2985, 2987, 3017, 3027, 3046, 3097, 3100, 3171, 3175, 3188, 3216, 3791
Zero-point energy: 558.1 kJ/mol
Entropy at 298.15 K (vibrations below 60 cm^-1 counted as 60): 450.2 J/(mol K)
Rotational constants (GHz): 2.180, 0.427, 0.381